## Computed bonds broken and formed (gas phase, 298.15 K, bond dissociation enthalpies in kJ/mol, machine-learned potential, ±1.9 kJ/mol)

C[N+](C)([O-])CC[SiH3] + Cl -> [SiH3]CCl + C[N+](C)(C)[O-]: ΔH 62.7 kJ/mol
  broken: C-C in C[N+](C)([O-])CC[SiH3] 390.6, Cl-H in Cl 431.1
  formed: C-Cl in [SiH3]CCl 334.8, C-H in C[N+](C)(C)[O-] 424.2

C=CC1COC(Cl)C1 + F -> FC1COC(Cl)C1 + C=C: ΔH 54.6 kJ/mol
  broken: C-C in C=CC1COC(Cl)C1 414.5, F-H in F 570.3
  formed: C-F in FC1COC(Cl)C1 468.1, C-H in C=C 462.1

Fc1ccon1 + Cl -> Fc1cc(Cl)on1 + [H][H]: ΔH 76.9 kJ/mol
  broken: C-H in Fc1ccon1 497.6, Cl-H in Cl 431.1
  formed: C-Cl in Fc1cc(Cl)on1 416.4, H-H in [H][H] 435.4

CC(C#N)CF + N -> N#CC(N)CF + C: ΔH 30.3 kJ/mol
  broken: C-C in CC(C#N)CF 352.2, N-H in N 448.6
  formed: C-N in N#CC(N)CF 332.5, C-H in C 438.0

COC(=O)CCN + O -> COC(=O)C(O)CN + [H][H]: ΔH 76.1 kJ/mol
  broken: C-H in COC(=O)CCN 399.4, O-H in O 496.4
  formed: C-O in COC(=O)C(O)CN 384.3, H-H in [H][H] 435.4

Nc1ccncc1S + C -> CN + Sc1cccnc1: ΔH 69.8 kJ/mol
  broken: N-C in Nc1ccncc1S 454.8, C-H in C 438.0
  formed: N-C in CN 352.4, C-H in Sc1cccnc1 470.6

C#Cc1cnn[nH]1 + OO -> C#CO + Oc1cnn[nH]1: ΔH -170.8 kJ/mol
  broken: C-C in C#Cc1cnn[nH]1 616.2, O-O in OO 209.5
  formed: C-O in C#CO 512.3, C-O in Oc1cnn[nH]1 484.2